**Reaction thermochemistry (computed, isolated molecules, 298.15 K, ±0.7 kcal/mol)**

reaction,ΔH (kcal/mol),Gibbs energy of reaction (kcal/mol),log10 K
CC(=O)CCOS(C)(=O)=O + CN → CN=C(C)CCOS(C)(=O)=O + O,-0.4,0.6,-0.4
CC(=O)CCOS(C)(=O)=O + O → CC(O)(O)CCOS(C)(=O)=O,-4.5,7.5,-5.5
CC(=O)CCOS(C)(=O)=O + ClCl → CS(=O)(=O)OCCC(=O)CCl + Cl,-24.4,-23.5,17.2
CC(=O)CCOS(C)(=O)=O + NO → CC(CCOS(C)(=O)=O)=NO + O,-9.8,-7.8,5.7